## Calculated bond strengths (isolated molecules, 298.15 K, some bonds left out, machine-learned potential, ±0.7 kcal/mol)

### N#CN1CCCCCCC1C(O)C1CCCSc2snnc21

{"bond": "C-C", "radicals_formed": "N#CN1CCCCCCC1[CH]O + [CH]1CCCSc2snnc21", "bond_dissociation_enthalpy_kcal_per_mol": 77.5}
{"bond": "C-C", "radicals_formed": "N#CN1[CH]CCCCCC1 + O[CH]C1CCCSc2snnc21", "bond_dissociation_enthalpy_kcal_per_mol": 81.4}
{"bond": "C-H", "radicals_formed": "N#CN1CCCCCCC1C(O)[C]1CCCSc2snnc21 + hydrogen atom ([H])", "bond_dissociation_enthalpy_kcal_per_mol": 88.6}
{"bond": "C-H", "radicals_formed": "N#CN1[CH]CCCCCC1C(O)C1CCCSc2snnc21 + hydrogen atom ([H])", "bond_dissociation_enthalpy_kcal_per_mol": 92.7}
{"bond": "C-H", "radicals_formed": "N#CN1CCCCCC[C]1C(O)C1CCCSc2snnc21 + hydrogen atom ([H])", "bond_dissociation_enthalpy_kcal_per_mol": 94.6}
{"bond": "C-H", "radicals_formed": "N#CN1CCCCCCC1[C](O)C1CCCSc2snnc21 + hydrogen atom ([H])", "bond_dissociation_enthalpy_kcal_per_mol": 94.7}
{"bond": "C-H", "radicals_formed": "N#CN1CCC[CH]CCC1C(O)C1CCCSc2snnc21 + hydrogen atom ([H])", "bond_dissociation_enthalpy_kcal_per_mol": 95.2}
{"bond": "C-H", "radicals_formed": "N#CN1CCCC[CH]CC1C(O)C1CCCSc2snnc21 + hydrogen atom ([H])", "bond_dissociation_enthalpy_kcal_per_mol": 96.1}
{"bond": "C-H", "radicals_formed": "N#CN1CCCCCCC1C(O)C1CC[CH]Sc2snnc21 + hydrogen atom ([H])", "bond_dissociation_enthalpy_kcal_per_mol": 96.6}
{"bond": "C-H", "radicals_formed": "N#CN1CC[CH]CCCC1C(O)C1CCCSc2snnc21 + hydrogen atom ([H])", "bond_dissociation_enthalpy_kcal_per_mol": 96.7}
{"bond": "C-H", "radicals_formed": "N#CN1CCCCCCC1C(O)C1C[CH]CSc2snnc21 + hydrogen atom ([H])", "bond_dissociation_enthalpy_kcal_per_mol": 96.7}
{"bond": "C-H", "radicals_formed": "N#CN1CCCCCCC1C(O)C1[CH]CCSc2snnc21 + hydrogen atom ([H])", "bond_dissociation_enthalpy_kcal_per_mol": 97.3}
{"bond": "C-H", "radicals_formed": "N#CN1C[CH]CCCCC1C(O)C1CCCSc2snnc21 + hydrogen atom ([H])", "bond_dissociation_enthalpy_kcal_per_mol": 98.0}
{"bond": "C-H", "radicals_formed": "N#CN1CCCCC[CH]C1C(O)C1CCCSc2snnc21 + hydrogen atom ([H])", "bond_dissociation_enthalpy_kcal_per_mol": 98.0}
{"bond": "C-O", "radicals_formed": "N#CN1CCCCCCC1[CH]C1CCCSc2snnc21 + hydroxyl radical ([OH])", "bond_dissociation_enthalpy_kcal_per_mol": 98.5}
{"bond": "O-H", "radicals_formed": "N#CN1CCCCCCC1C([O])C1CCCSc2snnc21 + hydrogen atom ([H])", "bond_dissociation_enthalpy_kcal_per_mol": 107.9}
{"bond": "C-N", "radicals_formed": "[C]#N + OC(C1CCCCCC[N]1)C1CCCSc2snnc21", "bond_dissociation_enthalpy_kcal_per_mol": 109.4}

### CCc1cccc2ccc(Cl)cc12

{"bond": "C-C", "radicals_formed": "methyl radical ([CH3]) + [CH2]c1cccc2ccc(Cl)cc12", "bond_dissociation_enthalpy_kcal_per_mol": 76.3}
{"bond": "C-H", "radicals_formed": "C[CH]c1cccc2ccc(Cl)cc12 + hydrogen atom ([H])", "bond_dissociation_enthalpy_kcal_per_mol": 86.6}
{"bond": "C-Cl", "radicals_formed": "CCc1cccc2cc[c]cc12 + chlorine atom ([Cl])", "bond_dissociation_enthalpy_kcal_per_mol": 97.2}
{"bond": "C-H", "radicals_formed": "[CH2]Cc1cccc2ccc(Cl)cc12 + hydrogen atom ([H])", "bond_dissociation_enthalpy_kcal_per_mol": 101.3}
{"bond": "C-C", "radicals_formed": "ethyl radical ([CH2]C) + Clc1ccc2ccc[c]c2c1", "bond_dissociation_enthalpy_kcal_per_mol": 102.5}
{"bond": "C-H", "radicals_formed": "CCc1[c]ccc2ccc(Cl)cc12 + hydrogen atom ([H])", "bond_dissociation_enthalpy_kcal_per_mol": 112.4}
{"bond": "C-H", "radicals_formed": "CCc1c[c]cc2ccc(Cl)cc12 + hydrogen atom ([H])", "bond_dissociation_enthalpy_kcal_per_mol": 112.8}
{"bond": "C-H", "radicals_formed": "CCc1cccc2[c]cc(Cl)cc12 + hydrogen atom ([H])", "bond_dissociation_enthalpy_kcal_per_mol": 113.1}
{"bond": "C-H", "radicals_formed": "CCc1cc[c]c2ccc(Cl)cc12 + hydrogen atom ([H])", "bond_dissociation_enthalpy_kcal_per_mol": 113.4}
{"bond": "C-H", "radicals_formed": "CCc1cccc2ccc(Cl)[c]c12 + hydrogen atom ([H])", "bond_dissociation_enthalpy_kcal_per_mol": 113.6}
{"bond": "C-H", "radicals_formed": "CCc1cccc2c[c]c(Cl)cc12 + hydrogen atom ([H])", "bond_dissociation_enthalpy_kcal_per_mol": 114.6}

### O=[N+]([O-])c1ccc(C[SiH2]c2ccc(F)cc2)cc1

{"bond": "C-Si", "radicals_formed": "[CH2]c1ccc([N+](=O)[O-])cc1 + Fc1ccc([SiH2])cc1", "bond_dissociation_enthalpy_kcal_per_mol": 76.2}
{"bond": "C-H", "radicals_formed": "O=[N+]([O-])c1ccc([CH][SiH2]c2ccc(F)cc2)cc1 + hydrogen atom ([H])", "bond_dissociation_enthalpy_kcal_per_mol": 89.7}
{"bond": "Si-H", "radicals_formed": "O=[N+]([O-])c1ccc(C[SiH]c2ccc(F)cc2)cc1 + hydrogen atom ([H])", "bond_dissociation_enthalpy_kcal_per_mol": 92.1}
{"bond": "C-Si", "radicals_formed": "O=[N+]([O-])c1ccc(C[SiH2])cc1 + Fc1cc[c]cc1", "bond_dissociation_enthalpy_kcal_per_mol": 102.3}
{"bond": "C-C", "radicals_formed": "O=[N+]([O-])c1cc[c]cc1 + [CH2][SiH2]c1ccc(F)cc1", "bond_dissociation_enthalpy_kcal_per_mol": 104.4}
{"bond": "C-H", "radicals_formed": "O=[N+]([O-])c1ccc(C[SiH2]c2[c]cc(F)cc2)cc1 + hydrogen atom ([H])", "bond_dissociation_enthalpy_kcal_per_mol": 111.6}
{"bond": "C-H", "radicals_formed": "O=[N+]([O-])c1c[c]c(C[SiH2]c2ccc(F)cc2)cc1 + hydrogen atom ([H])", "bond_dissociation_enthalpy_kcal_per_mol": 113.4}
{"bond": "C-H", "radicals_formed": "O=[N+]([O-])c1ccc(C[SiH2]c2c[c]c(F)cc2)cc1 + hydrogen atom ([H])", "bond_dissociation_enthalpy_kcal_per_mol": 115.1}
{"bond": "C-H", "radicals_formed": "O=[N+]([O-])c1[c]cc(C[SiH2]c2ccc(F)cc2)cc1 + hydrogen atom ([H])", "bond_dissociation_enthalpy_kcal_per_mol": 115.4}
{"bond": "C-F", "radicals_formed": "O=[N+]([O-])c1ccc(C[SiH2]c2cc[c]cc2)cc1 + fluorine atom ([F])", "bond_dissociation_enthalpy_kcal_per_mol": 126.5}

### C[Si](C)(C)C(NC1CCOC1)c1ncc(Cl)nc1C(N)=O

{"bond": "C-Si", "radicals_formed": "C[Si](C)C + NC(=O)c1nc(Cl)cnc1[CH]NC1CCOC1", "bond_dissociation_enthalpy_kcal_per_mol": 65.4}
{"bond": "C-N", "radicals_formed": "C[Si](C)(C)[CH]c1ncc(Cl)nc1C(N)=O + [NH]C1CCOC1", "bond_dissociation_enthalpy_kcal_per_mol": 71.5}
{"bond": "C-N", "radicals_formed": "C[Si](C)(C)C([NH])c1ncc(Cl)nc1C(N)=O + [CH]1CCOC1", "bond_dissociation_enthalpy_kcal_per_mol": 78.4}
{"bond": "C-H", "radicals_formed": "C[Si](C)(C)[C](NC1CCOC1)c1ncc(Cl)nc1C(N)=O + hydrogen atom ([H])", "bond_dissociation_enthalpy_kcal_per_mol": 81.1}
{"bond": "C-H", "radicals_formed": "C[Si](C)(C)C(N[C]1CCOC1)c1ncc(Cl)nc1C(N)=O + hydrogen atom ([H])", "bond_dissociation_enthalpy_kcal_per_mol": 92.2}
{"bond": "C-Cl", "radicals_formed": "C[Si](C)(C)C(NC1CCOC1)c1nc[c]nc1C(N)=O + chlorine atom ([Cl])", "bond_dissociation_enthalpy_kcal_per_mol": 93.0}
{"bond": "C-Si", "radicals_formed": "methyl radical ([CH3]) + C[Si](C)C(NC1CCOC1)c1ncc(Cl)nc1C(N)=O", "bond_dissociation_enthalpy_kcal_per_mol": 93.2}
{"bond": "C-H", "radicals_formed": "C[Si](C)(C)C(NC1[CH]OCC1)c1ncc(Cl)nc1C(N)=O + hydrogen atom ([H])", "bond_dissociation_enthalpy_kcal_per_mol": 93.7}
{"bond": "C-H", "radicals_formed": "C[Si](C)(C)C(NC1C[CH]OC1)c1ncc(Cl)nc1C(N)=O + hydrogen atom ([H])", "bond_dissociation_enthalpy_kcal_per_mol": 93.8}
{"bond": "C-C", "radicals_formed": "C[Si](C)(C)[CH]NC1CCOC1 + NC(=O)c1[c]ncc(Cl)n1", "bond_dissociation_enthalpy_kcal_per_mol": 94.0}
{"bond": "N-H", "radicals_formed": "C[Si](C)(C)C([N]C1CCOC1)c1ncc(Cl)nc1C(N)=O + hydrogen atom ([H])", "bond_dissociation_enthalpy_kcal_per_mol": 96.2}
{"bond": "C-H", "radicals_formed": "C[Si](C)(C)C(NC1[CH]COC1)c1ncc(Cl)nc1C(N)=O + hydrogen atom ([H])", "bond_dissociation_enthalpy_kcal_per_mol": 98.2}
{"bond": "C-C", "radicals_formed": "C[Si](C)(C)C(NC1CCOC1)c1[c]nc(Cl)cn1 + N[C]=O", "bond_dissociation_enthalpy_kcal_per_mol": 99.1}
{"bond": "C-H", "radicals_formed": "[CH2][Si](C)(C)C(NC1CCOC1)c1ncc(Cl)nc1C(N)=O + hydrogen atom ([H])", "bond_dissociation_enthalpy_kcal_per_mol": 101.3}
{"bond": "C-N", "radicals_formed": "C[Si](C)(C)C(NC1CCOC1)c1ncc(Cl)nc1[C]=O + amino radical ([NH2])", "bond_dissociation_enthalpy_kcal_per_mol": 104.4}
{"bond": "C-H", "radicals_formed": "C[Si](C)(C)C(NC1CCOC1)c1n[c]c(Cl)nc1C(N)=O + hydrogen atom ([H])", "bond_dissociation_enthalpy_kcal_per_mol": 108.2}
{"bond": "N-H", "radicals_formed": "C[Si](C)(C)C(NC1CCOC1)c1ncc(Cl)nc1C([NH])=O + hydrogen atom ([H])", "bond_dissociation_enthalpy_kcal_per_mol": 115.6}

### NNc1nccnc1Br

{"bond": "N-N", "radicals_formed": "amino radical ([NH2]) + [NH]c1nccnc1Br", "bond_dissociation_enthalpy_kcal_per_mol": 61.7}
{"bond": "N-H", "radicals_formed": "N[N]c1nccnc1Br + hydrogen atom ([H])", "bond_dissociation_enthalpy_kcal_per_mol": 76.7}
{"bond": "C-Br", "radicals_formed": "NNc1[c]nccn1 + bromine atom ([Br])", "bond_dissociation_enthalpy_kcal_per_mol": 76.9}
{"bond": "N-H", "radicals_formed": "[NH]Nc1nccnc1Br + hydrogen atom ([H])", "bond_dissociation_enthalpy_kcal_per_mol": 81.6}
{"bond": "C-N", "radicals_formed": "[NH]N + Brc1[c]nccn1", "bond_dissociation_enthalpy_kcal_per_mol": 88.5}
{"bond": "C-H", "radicals_formed": "NNc1n[c]cnc1Br + hydrogen atom ([H])", "bond_dissociation_enthalpy_kcal_per_mol": 108.9}
{"bond": "C-H", "radicals_formed": "NNc1nc[c]nc1Br + hydrogen atom ([H])", "bond_dissociation_enthalpy_kcal_per_mol": 110.8}

### COC(=O)c1ccc(S(N)(=O)=O)nc1

{"bond": "C-S", "radicals_formed": "COC(=O)c1cc[c]nc1 + N[S](=O)=O", "bond_dissociation_enthalpy_kcal_per_mol": 77.6}
{"bond": "N-S", "radicals_formed": "COC(=O)c1ccc([S](=O)=O)nc1 + amino radical ([NH2])", "bond_dissociation_enthalpy_kcal_per_mol": 77.9}
{"bond": "C-O", "radicals_formed": "methyl radical ([CH3]) + NS(=O)(=O)c1ccc(C([O])=O)cn1", "bond_dissociation_enthalpy_kcal_per_mol": 89.7}
{"bond": "C-H", "radicals_formed": "[CH2]OC(=O)c1ccc(S(N)(=O)=O)nc1 + hydrogen atom ([H])", "bond_dissociation_enthalpy_kcal_per_mol": 99.7}
{"bond": "C-O", "radicals_formed": "methoxy radical (C[O]) + NS(=O)(=O)c1ccc([C]=O)cn1", "bond_dissociation_enthalpy_kcal_per_mol": 101.8}
{"bond": "C-C", "radicals_formed": "CO[C]=O + NS(=O)(=O)c1cc[c]cn1", "bond_dissociation_enthalpy_kcal_per_mol": 106.6}
{"bond": "N-H", "radicals_formed": "COC(=O)c1ccc(S([NH])(=O)=O)nc1 + hydrogen atom ([H])", "bond_dissociation_enthalpy_kcal_per_mol": 107.1}
{"bond": "C-H", "radicals_formed": "COC(=O)c1[c]nc(S(N)(=O)=O)cc1 + hydrogen atom ([H])", "bond_dissociation_enthalpy_kcal_per_mol": 109.2}
{"bond": "C-H", "radicals_formed": "COC(=O)c1[c]cc(S(N)(=O)=O)nc1 + hydrogen atom ([H])", "bond_dissociation_enthalpy_kcal_per_mol": 113.8}
{"bond": "C-H", "radicals_formed": "COC(=O)c1c[c]c(S(N)(=O)=O)nc1 + hydrogen atom ([H])", "bond_dissociation_enthalpy_kcal_per_mol": 115.8}

### O=[N+]([O-])c1ccc(-c2cccnc2B(O)O)cc1

{"bond": "C-H", "radicals_formed": "O=[N+]([O-])c1ccc(-c2cc[c]nc2B(O)O)cc1 + hydrogen atom ([H])", "bond_dissociation_enthalpy_kcal_per_mol": 107.8}
{"bond": "C-B", "radicals_formed": "O=[N+]([O-])c1ccc(-c2[c]nccc2)cc1 + O[B]O", "bond_dissociation_enthalpy_kcal_per_mol": 112.0}
{"bond": "C-H", "radicals_formed": "O=[N+]([O-])c1ccc(-c2[c]ccnc2B(O)O)cc1 + hydrogen atom ([H])", "bond_dissociation_enthalpy_kcal_per_mol": 112.4}
{"bond": "C-H", "radicals_formed": "O=[N+]([O-])c1ccc(-c2c[c]cnc2B(O)O)cc1 + hydrogen atom ([H])", "bond_dissociation_enthalpy_kcal_per_mol": 113.4}
{"bond": "C-H", "radicals_formed": "O=[N+]([O-])c1c[c]c(-c2cccnc2B(O)O)cc1 + hydrogen atom ([H])", "bond_dissociation_enthalpy_kcal_per_mol": 113.6}
{"bond": "O-H", "radicals_formed": "[O]B(O)c1ncccc1-c1ccc([N+](=O)[O-])cc1 + hydrogen atom ([H])", "bond_dissociation_enthalpy_kcal_per_mol": 115.1}
{"bond": "C-H", "radicals_formed": "O=[N+]([O-])c1[c]cc(-c2cccnc2B(O)O)cc1 + hydrogen atom ([H])", "bond_dissociation_enthalpy_kcal_per_mol": 115.5}
{"bond": "C-C", "radicals_formed": "O=[N+]([O-])c1cc[c]cc1 + OB(O)c1[c]cccn1", "bond_dissociation_enthalpy_kcal_per_mol": 116.5}
{"bond": "B-O", "radicals_formed": "O=[N+]([O-])c1ccc(-c2cccnc2[B]O)cc1 + hydroxyl radical ([OH])", "bond_dissociation_enthalpy_kcal_per_mol": 150.4}